Conformers of O=C(N[C@@H]1CNCO1)c1nc(/C=N\[C@H]2CCN2)n[nH]1 (calculated, gas phase, atoms numbered as in the SMILES, hydrogens last, machine-learned potential, ±0.004 eV)

| conformer | shape | energy above the lowest (eV) |
| --- | --- | --- |
| 1 | O1-C2-N3-C4 6°; C2-N3-C4-C5 -67°; O1-C2-C9-N10 -180°; N10-C11-C12-N13 -7°; C12-N13-C14-C15 85° | 0.000 |
| 2 | O1-C2-N3-C4 7°; C2-N3-C4-C5 -150°; O1-C2-C9-N10 -180°; N10-C11-C12-N13 172°; C12-N13-C14-C15 87° | 0.006 |
| 3 | O1-C2-N3-C4 -8°; C2-N3-C4-C5 59°; O1-C2-C9-N10 178°; N10-C11-C12-N13 -6°; C12-N13-C14-C15 86° | 0.014 |
| 4 | O1-C2-N3-C4 -8°; C2-N3-C4-C5 59°; O1-C2-C9-N10 177°; N10-C11-C12-N13 175°; C12-N13-C14-C15 84° | 0.021 |
| 5 | O1-C2-N3-C4 6°; C2-N3-C4-C5 -66°; O1-C2-C9-N10 -180°; N10-C11-C12-N13 171°; C12-N13-C14-C15 -161° | 0.029 |